Calculated geometry (isolated molecules, Å, at the energy minimum)

28
C10H16O2
O 1.6080 -0.6488 -0.2766
C -0.3726 1.2853 0.3234
C 2.2290 -0.6214 0.9352
H 0.8516 -3.4418 -1.4627
H 0.1921 3.8312 0.7399
C -0.8525 3.5920 0.8838
H -2.8674 1.2478 1.6973
H 0.4054 -3.0810 -3.1293
C -2.7499 1.9944 0.9106
H -1.1012 -1.8205 -1.7749
H 2.4336 -1.6658 -1.8427
C 1.6983 -0.8443 2.1359
H -3.3212 2.8772 1.1869
C 0.2418 -1.0697 -0.3103
H -1.7351 -0.3183 0.2507
C -1.3045 2.3411 0.7118
H 0.6522 -1.0470 2.2975
H 2.3491 -0.7954 2.9938
H 0.1437 -1.9400 0.3498
H 0.0562 -0.6530 -2.4064
H -1.5160 4.3950 1.1721
O 2.1368 -2.2356 -2.5577
H 3.2754 -0.3834 0.8078
H -3.1804 1.5767 -0.0006
C 0.8266 -2.6508 -2.2223
H 0.6627 1.5799 0.1962
C -0.7070 0.0053 0.1297
C -0.0548 -1.5091 -1.7388
SMILES: C=CO[C@@H](/C=C/C(=C)C)CCO